Conformers (calculated, isolated molecules, atoms numbered as in the SMILES, hydrogens last, machine-learned potential, ±0.1 kcal/mol)

CC(=O)c1ccc2nc(C(F)(F)F)[nH]c2c1:

conformer  shape                                   energy above the lowest (kcal/mol)
1          C1-C2-C4-C5 0°; N8-C9-C10-F11 -179°     0.00
2          C1-C2-C4-C5 -180°; N8-C9-C10-F11 -179°  0.66

CC(C)c1cccc(NCC(F)(F)F)c1:

conformer  shape                                                                          energy above the lowest (kcal/mol)
1          C1-C2-C4-C5 60°; C7-C8-N9-C10 20°; C8-N9-C10-C11 78°; N9-C10-C11-F12 56°       0.00
2          C1-C2-C4-C5 60°; C7-C8-N9-C10 162°; C8-N9-C10-C11 -78°; N9-C10-C11-F12 -57°    0.00
3          C1-C2-C4-C5 117°; C7-C8-N9-C10 27°; C8-N9-C10-C11 77°; N9-C10-C11-F12 -64°     0.05
4          C1-C2-C4-C5 61°; C7-C8-N9-C10 17°; C8-N9-C10-C11 179°; N9-C10-C11-F12 -56°     0.10
5          C1-C2-C4-C5 115°; C7-C8-N9-C10 164°; C8-N9-C10-C11 -178°; N9-C10-C11-F12 174°  0.12

FC(F)[C@@H]1C=CCC[C@H]1c1ccccc1:

conformer  shape                                energy above the lowest (kcal/mol)
1          F1-C2-C4-C5 59°; C8-C9-C10-C11 60°   0.00
2          F1-C2-C4-C5 72°; C8-C9-C10-C11 -87°  1.72
3          F1-C2-C4-C5 -57°; C8-C9-C10-C11 64°  1.73

CNC(=O)[C@@H](F)CS(C)(=O)=O:

conformer  shape                                                               energy above the lowest (kcal/mol)
1          C1-N2-C3-O4 -2°; N2-C3-C5-F6 6°; C3-C5-C7-S8 167°; C5-C7-S8-C9 76°  0.00
2          C1-N2-C3-O4 9°; N2-C3-C5-F6 9°; C3-C5-C7-S8 -50°; C5-C7-S8-C9 101°  0.08
3          C1-N2-C3-O4 -1°; N2-C3-C5-F6 6°; C3-C5-C7-S8 99°; C5-C7-S8-C9 -84°  0.50
4          C1-N2-C3-O4 0°; N2-C3-C5-F6 9°; C3-C5-C7-S8 97°; C5-C7-S8-C9 -86°   0.51